## Electron affinities of radicals, calculated (isolated molecules, 298.15 K, ±2 kJ/mol)

| radical | anion | electron affinity (kJ/mol) |
| --- | --- | --- |
| CN(C)C1=Cc2cccc(F)c2[N]1 | CN(C)c1cc2cccc(F)c2[n-]1 | 222.6 |
| [NH]C(=O)N1CCC2CCCC21C(=O)O | [NH-]C(=O)N1CCC2CCCC21C(=O)O | 344.1 |
| NC(=O)N1CCC2CCCC21C([O])=O | NC(=O)N1CCC2CCCC21C(=O)[O-] | 394.6 |